Bond lengths and angles (calculated, gas phase, atoms numbered as in the SMILES, hydrogens last)

NC[C@H]1C[C@@H]2CCC[C@H]2CN1

| bond | length (Å) |
| --- | --- |
| N1-C2 | 1.463 |
| C2-C3 | 1.531 |
| C3-C4 | 1.531 |
| C4-C5 | 1.516 |
| C5-C6 | 1.525 |
| C6-C7 | 1.551 |
| C7-C8 | 1.550 |
| C8-C9 | 1.523 |
| C9-C10 | 1.511 |
| C10-N11 | 1.465 |
| N11-C3 | 1.465 |
| C9-C5 | 1.523 |
| N1-H12 | 1.012 |
| N1-H13 | 1.010 |
| C2-H14 | 1.090 |
| C2-H15 | 1.097 |
| C3-H16 | 1.095 |
| C4-H17 | 1.093 |
| C4-H18 | 1.093 |
| C5-H19 | 1.098 |
| C6-H20 | 1.089 |
| C6-H21 | 1.092 |
| C7-H22 | 1.089 |
| C7-H23 | 1.089 |
| C8-H24 | 1.089 |
| C8-H25 | 1.093 |
| C9-H26 | 1.097 |
| C10-H27 | 1.091 |
| C10-H28 | 1.101 |
| N11-H29 | 1.013 |

| angle | value (degrees) |
| --- | --- |
| N1-C2-C3 | 109.3 |
| C2-C3-C4 | 112.2 |
| C2-C3-N11 | 113.4 |
| C4-C3-N11 | 110.5 |
| C3-C4-C5 | 110.5 |
| C4-C5-C6 | 118.8 |
| C4-C5-C9 | 110.4 |
| C6-C5-C9 | 102.4 |
| C5-C6-C7 | 104.0 |
| C6-C7-C8 | 106.0 |
| C7-C8-C9 | 103.9 |
| C8-C9-C10 | 119.0 |
| C8-C9-C5 | 102.4 |
| C10-C9-C5 | 110.3 |

C[S@](=O)c1ccc(CCO)[nH]1

| bond | length (Å) |
| --- | --- |
| C1-S2 | 1.800 |
| S2=O3 | 1.487 |
| S2-C4 | 1.758 |
| C4:C5 | 1.376 |
| C5:C6 | 1.420 |
| C6:C7 | 1.380 |
| C7-C8 | 1.492 |
| C8-C9 | 1.517 |
| C9-O10 | 1.426 |
| C7:N11 | 1.366 |
| N11:C4 | 1.365 |
| C1-H12 | 1.088 |
| C1-H13 | 1.088 |
| C1-H14 | 1.088 |
| C5-H15 | 1.076 |
| C6-H16 | 1.077 |
| C8-H17 | 1.093 |
| C8-H18 | 1.090 |
| C9-H19 | 1.092 |
| C9-H20 | 1.093 |
| O10-H21 | 0.958 |
| N11-H22 | 1.009 |

| angle | value (degrees) |
| --- | --- |
| C1-S2-O3 | 105.5 |
| C1-S2-C4 | 97.5 |
| O3-S2-C4 | 105.5 |
| S2-C4-C5 | 132.5 |
| S2-C4-N11 | 118.7 |
| C5-C4-N11 | 108.8 |
| C4-C5-C6 | 106.4 |
| C5-C6-C7 | 107.8 |
| C6-C7-C8 | 130.7 |
| C6-C7-N11 | 107.6 |
| C8-C7-N11 | 121.7 |
| C7-C8-C9 | 113.3 |
| C8-C9-O10 | 107.4 |
| C7-N11-C4 | 109.5 |

C[S@](=O)C[C@H](CC=O)c1ccncc1

| bond | length (Å) |
| --- | --- |
| C1-S2 | 1.794 |
| S2=O3 | 1.486 |
| S2-C4 | 1.807 |
| C4-C5 | 1.532 |
| C5-C6 | 1.529 |
| C6-C7 | 1.501 |
| C7=O8 | 1.208 |
| C5-C9 | 1.511 |
| C9:C10 | 1.394 |
| C10:C11 | 1.389 |
| C11:N12 | 1.335 |
| N12:C13 | 1.335 |
| C13:C14 | 1.390 |
| C14:C9 | 1.390 |
| C1-H15 | 1.087 |
| C1-H16 | 1.088 |
| C1-H17 | 1.089 |
| C4-H18 | 1.092 |
| C4-H19 | 1.092 |
| C5-H20 | 1.092 |
| C6-H21 | 1.094 |
| C6-H22 | 1.095 |
| C7-H23 | 1.104 |
| C10-H24 | 1.082 |
| C11-H25 | 1.082 |
| C13-H26 | 1.082 |
| C14-H27 | 1.081 |

| angle | value (degrees) |
| --- | --- |
| C1-S2-O3 | 106.5 |
| C1-S2-C4 | 95.8 |
| O3-S2-C4 | 107.6 |
| S2-C4-C5 | 111.5 |
| C4-C5-C6 | 111.5 |
| C4-C5-C9 | 110.3 |
| C6-C5-C9 | 111.0 |
| C5-C6-C7 | 113.1 |
| C6-C7-O8 | 124.3 |
| C5-C9-C10 | 121.4 |
| C5-C9-C14 | 121.4 |
| C10-C9-C14 | 117.1 |
| C9-C10-C11 | 119.3 |
| C10-C11-N12 | 123.8 |

C[S@](=O)C[C@@H](CC=O)c1ccncc1

| bond | length (Å) |
| --- | --- |
| C1-S2 | 1.794 |
| S2=O3 | 1.489 |
| S2-C4 | 1.809 |
| C4-C5 | 1.538 |
| C5-C6 | 1.528 |
| C6-C7 | 1.501 |
| C7=O8 | 1.209 |
| C5-C9 | 1.510 |
| C9:C10 | 1.393 |
| C10:C11 | 1.390 |
| C11:N12 | 1.335 |
| N12:C13 | 1.335 |
| C13:C14 | 1.389 |
| C14:C9 | 1.392 |
| C1-H15 | 1.088 |
| C1-H16 | 1.089 |
| C1-H17 | 1.087 |
| C4-H18 | 1.090 |
| C4-H19 | 1.092 |
| C5-H20 | 1.092 |
| C6-H21 | 1.095 |
| C6-H22 | 1.092 |
| C7-H23 | 1.104 |
| C10-H24 | 1.082 |
| C11-H25 | 1.082 |
| C13-H26 | 1.083 |
| C14-H27 | 1.082 |

| angle | value (degrees) |
| --- | --- |
| C1-S2-O3 | 106.5 |
| C1-S2-C4 | 95.5 |
| O3-S2-C4 | 107.3 |
| S2-C4-C5 | 113.5 |
| C4-C5-C6 | 112.2 |
| C4-C5-C9 | 111.6 |
| C6-C5-C9 | 112.7 |
| C5-C6-C7 | 113.3 |
| C6-C7-O8 | 124.6 |
| C5-C9-C10 | 122.6 |
| C5-C9-C14 | 120.3 |
| C10-C9-C14 | 117.1 |
| C9-C10-C11 | 119.1 |
| C10-C11-N12 | 124.1 |

NC[C@H](N)C(=O)NCCc1ccccc1

| bond | length (Å) |
| --- | --- |
| N1-C2 | 1.463 |
| C2-C3 | 1.525 |
| C3-N4 | 1.457 |
| C3-C5 | 1.524 |
| C5=O6 | 1.223 |
| C5-N7 | 1.347 |
| N7-C8 | 1.446 |
| C8-C9 | 1.536 |
| C9-C10 | 1.502 |
| C10:C11 | 1.395 |
| C11:C12 | 1.391 |
| C12:C13 | 1.391 |
| C13:C14 | 1.391 |
| C14:C15 | 1.392 |
| C15:C10 | 1.395 |
| N1-H16 | 1.010 |
| N1-H17 | 1.012 |
| C2-H18 | 1.092 |
| C2-H19 | 1.091 |
| C3-H20 | 1.096 |
| N4-H21 | 1.012 |
| N4-H22 | 1.013 |
| N7-H23 | 1.009 |
| C8-H24 | 1.089 |
| C8-H25 | 1.089 |
| C9-H26 | 1.089 |
| C9-H27 | 1.091 |
| C11-H28 | 1.083 |
| C12-H29 | 1.081 |
| C13-H30 | 1.081 |
| C14-H31 | 1.082 |
| C15-H32 | 1.083 |

| angle | value (degrees) |
| --- | --- |
| N1-C2-C3 | 109.5 |
| C2-C3-N4 | 109.0 |
| C2-C3-C5 | 108.6 |
| N4-C3-C5 | 112.0 |
| C3-C5-O6 | 121.3 |
| C3-C5-N7 | 114.7 |
| O6-C5-N7 | 124.0 |
| C5-N7-C8 | 121.5 |
| N7-C8-C9 | 112.4 |
| C8-C9-C10 | 111.6 |
| C9-C10-C11 | 121.1 |
| C9-C10-C15 | 120.3 |
| C11-C10-C15 | 118.5 |
| C10-C11-C12 | 120.9 |

CSCC(=O)O[C@H](C)C[SiH3]

| bond | length (Å) |
| --- | --- |
| C1-S2 | 1.801 |
| S2-C3 | 1.810 |
| C3-C4 | 1.502 |
| C4=O5 | 1.207 |
| C4-O6 | 1.341 |
| O6-C7 | 1.452 |
| C7-C8 | 1.513 |
| C7-C9 | 1.518 |
| C9-Si10 | 1.880 |
| C1-H11 | 1.087 |
| C1-H12 | 1.088 |
| C1-H13 | 1.086 |
| C3-H14 | 1.087 |
| C3-H15 | 1.087 |
| C7-H16 | 1.090 |
| C8-H17 | 1.090 |
| C8-H18 | 1.089 |
| C8-H19 | 1.088 |
| C9-H20 | 1.093 |
| C9-H21 | 1.092 |
| Si10-H22 | 1.473 |
| Si10-H23 | 1.478 |
| Si10-H24 | 1.477 |

| angle | value (degrees) |
| --- | --- |
| C1-S2-C3 | 99.4 |
| S2-C3-C4 | 109.7 |
| C3-C4-O5 | 124.3 |
| C3-C4-O6 | 111.2 |
| O5-C4-O6 | 124.5 |
| C4-O6-C7 | 116.4 |
| O6-C7-C8 | 109.4 |
| O6-C7-C9 | 105.8 |
| C8-C7-C9 | 113.8 |
| C7-C9-Si10 | 113.3 |